**Conformers, computed (isolated molecules, atoms numbered as in the SMILES, hydrogens last, ±0.4 kJ/mol)**

C[P@@](CF)c1nc(O)nn1C(F)(F)F

| conformer | shape | relative energy (kJ/mol) |
| --- | --- | --- |
| 1 | C1-P2-C3-F4 49°; C1-P2-C5-N6 11°; N6-C7-O8-H20 -2°; N9-N10-C11-F12 165° | 0.00 |
| 2 | C1-P2-C3-F4 50°; C1-P2-C5-N6 12°; N6-C7-O8-H20 -180°; N9-N10-C11-F12 165° | 0.15 |
| 3 | C1-P2-C3-F4 -74°; C1-P2-C5-N6 -105°; N6-C7-O8-H20 180°; N9-N10-C11-F12 173° | 4.12 |
| 4 | C1-P2-C3-F4 -74°; C1-P2-C5-N6 -105°; N6-C7-O8-H20 -1°; N9-N10-C11-F12 53° | 4.85 |
| 5 | C1-P2-C3-F4 178°; C1-P2-C5-N6 -41°; N6-C7-O8-H20 -179°; N9-N10-C11-F12 113° | 9.11 |

O=S(=O)(Nc1cccnn1)c1cnncc1/N=C/c1nnn[nH]1

| conformer | shape | relative energy (kJ/mol) |
| --- | --- | --- |
| 1 | O1-S2-N4-C5 -169°; S2-N4-C5-C6 -40°; O1-S2-C11-C12 -103°; C15-C16-N17-C18 46°; N17-C18-C19-N20 -177°; hydrogen bond N23-H···N10 1.95 Å | 0.00 |
| 2 | O1-S2-N4-C5 49°; S2-N4-C5-C6 61°; O1-S2-C11-C12 -115°; C15-C16-N17-C18 48°; N17-C18-C19-N20 169°; hydrogen bond N4-H···N17 1.94 Å; hydrogen bond N23-H···N10 1.94 Å | 11.80 |
| 3 | O1-S2-N4-C5 -35°; S2-N4-C5-C6 158°; O1-S2-C11-C12 -153°; C15-C16-N17-C18 110°; N17-C18-C19-N20 161°; hydrogen bond N23-H···N9 1.96 Å | 17.96 |
| 4 | O1-S2-N4-C5 45°; S2-N4-C5-C6 -71°; O1-S2-C11-C12 147°; C15-C16-N17-C18 51°; N17-C18-C19-N20 -178° | 18.95 |
| 5 | O1-S2-N4-C5 166°; S2-N4-C5-C6 59°; O1-S2-C11-C12 123°; C15-C16-N17-C18 51°; N17-C18-C19-N20 178° | 19.41 |